Calculated proton affinities of NC(=O)C(O)CC=O (gas phase, 298.15 K, ±1.9 kJ/mol)

| ion formed | atom | proton affinity (kJ/mol) |
| --- | --- | --- |
| NC(=[OH+])C(O)CC=O | O | 894.2 |
| NC(=O)C([OH2+])CC=O | O | 831.5 |